Conformers of C=C[C@@H](CC(C)=O)S/C=C\[S@](C)=O (computed, isolated molecules, atoms numbered as in the SMILES, hydrogens last, machine-learned potential, ±0.1 kcal/mol)

conformer: shape | energy above the lowest (kcal/mol)
- 1: C1-C2-C3-C4 -9°; C2-C3-C4-C5 -169°; C3-C4-C5-C6 -146°; C2-C3-S8-C9 -63°; C3-S8-C9-C10 -135° | 0.00
- 2: C1-C2-C3-C4 118°; C2-C3-C4-C5 -75°; C3-C4-C5-C6 160°; C2-C3-S8-C9 61°; C3-S8-C9-C10 -180° | 1.15
- 3: C1-C2-C3-C4 119°; C2-C3-C4-C5 -75°; C3-C4-C5-C6 160°; C2-C3-S8-C9 60°; C3-S8-C9-C10 175° | 1.21
- 4: C1-C2-C3-C4 -10°; C2-C3-C4-C5 -71°; C3-C4-C5-C6 161°; C2-C3-S8-C9 -63°; C3-S8-C9-C10 -155° | 1.36
- 5: C1-C2-C3-C4 124°; C2-C3-C4-C5 -162°; C3-C4-C5-C6 -161°; C2-C3-S8-C9 67°; C3-S8-C9-C10 -172° | 1.53